**Computed conformers of C1C[C@H]2NCO[C@H]2CCN1 (isolated molecules, atoms numbered as in the SMILES, hydrogens last, ±0.1 kcal/mol)**

conformer: shape, ΔE (kcal/mol)
- 1: differs in other angles, 0.00
- 2: differs in other angles, 2.19
- 3: differs in other angles, 2.64
- 4: differs in other angles, 5.09